Acidities, computed (isolated molecules, 298.15 K, ±2 kJ/mol)

O=C(CCl)CB(O)O:

{"ion_formed": "O=C([CH-]B(O)O)CCl", "atom": "C", "deprotonation_enthalpy_kj_per_mol": 1415.3}
{"ion_formed": "O=C([CH-]Cl)CB(O)O", "atom": "C", "deprotonation_enthalpy_kj_per_mol": 1440.1}
{"ion_formed": "O=C(CCl)CB([O-])O", "atom": "O", "deprotonation_enthalpy_kj_per_mol": 1453.1}

OCC(O)CC(F)(F)F:

{"ion_formed": "[O-]C(CO)CC(F)(F)F", "atom": "O", "deprotonation_enthalpy_kj_per_mol": 1482.6}
{"ion_formed": "[O-]CC(O)CC(F)(F)F", "atom": "O", "deprotonation_enthalpy_kj_per_mol": 1491.2}